## Isomers, computed (gas phase, 298.15 K)

### C11H14O (±0.2 kcal/mol)

isomer,relative enthalpy (kcal/mol)
CC#C[C@H]1C[C@@H]1/C=C\CC(C)=O,1.3
CC#C[C@H]1C[C@@H]1/C=C/CC(C)=O,1.0
CC#C[C@H]1C[C@H]1/C=C/CC(C)=O,0.1
CC#C[C@H]1C[C@H]1/C=C\CC(C)=O,0.0

### C9H13NO2S (±0.6 kcal/mol)

isomer,relative enthalpy (kcal/mol)
CN(C)c1ccc(S(C)(=O)=O)cc1,27.4
CC(C)c1ncccc1S(C)(=O)=O,20.1
CCNc1cccc(S(C)(=O)=O)c1,19.9
CS(=O)(=O)c1cccc(CCN)c1,19.5
Cc1cccc(NCS(C)(=O)=O)c1,18.4
CCCNS(=O)(=O)c1ccccc1,18.3
CS(=O)(=O)[C@H](CN)c1ccccc1,17.9
CCc1cccc(S(=O)(=O)NC)c1,17.3
CCNS(=O)(=O)c1cccc(C)c1,15.4
CS(=O)(=O)CCc1cccc(N)c1,11.3
CS[C@H]1C(=O)NC(=O)[C@@H]1C1CCC1,8.0
CC(C)(C)N(C(=O)O)c1cccs1,0.0

### C12H9F2N3O4 (±0.3 kcal/mol)

isomer,relative enthalpy (kcal/mol)
C=Cc1cc(/C(=N/OC(F)F)C(=O)OC)c2ocnc2n1,0.1
C=Cc1cc(/C(=N\OC(F)F)C(=O)OC)c2ocnc2n1,0.0

### C12H13N3O (±0.3 kcal/mol)

isomer,relative enthalpy (kcal/mol)
CNc1cnc2cc(C)ccc2c1/C=N\O,3.4
CNc1cnc2cc(C)ccc2c1/C=N/O,0.0

### C16H18N4O (±0.3 kcal/mol)

isomer,relative enthalpy (kcal/mol)
O=C([C@H]1Cc2[nH]nnc2N1)[C@H]1CCCCc2ccccc21,0.3
O=C([C@H]1Cc2[nH]nnc2N1)[C@@H]1CCCCc2ccccc21,0.0

### C12H14 (±0.5 kcal/mol)

isomer,relative enthalpy (kcal/mol)
C#CCCCCc1ccccc1,20.3
C=CC[C@H](C=C)c1ccccc1,10.1
C/C=C/c1cccc(C2CC2)c1,9.5
C=C[C@H](C(=C)C)c1ccccc1,6.8
C=CC/C=C/c1cccc(C)c1,4.4
C=CCc1cccc(/C=C/C)c1,4.1
C=Cc1cccc(/C=C/CC)c1,2.5
C=C(C)c1cccc(/C=C/C)c1,0.0

### C17H24S3 (±0.3 kcal/mol)

isomer,relative enthalpy (kcal/mol)
c1cc(SCC[C@]23CC[C@@H]2CS[C@H]2CCCC[C@H]23)cs1,6.1
c1cc(SCC[C@]23CC[C@H]2CS[C@H]2CCCC[C@H]23)cs1,2.3
c1cc(SCC[C@]23CC[C@H]2CS[C@H]2CCCC[C@@H]23)cs1,1.0
c1cc(SCC[C@]23CC[C@H]2CS[C@@H]2CCCC[C@H]23)cs1,0.0

### C9H9NO4 (±0.2 kcal/mol)

isomer,relative enthalpy (kcal/mol)
N#C[C@H]1[C@H]2CC[C@](OC=O)(C(=O)O)[C@@H]12,0.8
N#C[C@H]1[C@@H]2CC[C@](OC=O)(C(=O)O)[C@H]12,0.0